## Calculated electron affinities of radicals (isolated molecules, 298.15 K, ±0.5 kcal/mol)

radical	anion	electron affinity (kcal/mol)
CN(C)CNC(=O)NC[S]	CN(C)CNC(=O)NC[S-]	56.7
CN(C)C[N]C(=O)NCN(C)C	CN(C)C[N-]C(=O)NCN(C)C	58.0
CN(C)C[N]C(=O)NCO	CN(C)C[N-]C(=O)NCO	65.0
CN(C)CNC(=O)[N]CO	CN(C)CNC(=O)[N-]CO	65.3
CN(C)CNC(=O)[N]CS	CN(C)CNC(=O)[N-]CS	65.5
CN(C)C[N]C(=O)NCS	CN(C)C[N-]C(=O)NCS	65.6
CN(C)CNC(=O)NC[O]	CN(C)CNC(=O)NC[O-]	66.3